Calculated bond lengths and angles (isolated molecules, atoms numbered as in the SMILES, hydrogens last):

Br/C=C/C=C/C=C/C1CC1

| bond | length (Å) |
| --- | --- |
| Br1-C2 | 1.879 |
| C2=C3 | 1.337 |
| C3-C4 | 1.446 |
| C4=C5 | 1.347 |
| C5-C6 | 1.446 |
| C6=C7 | 1.342 |
| C7-C8 | 1.477 |
| C8-C9 | 1.512 |
| C9-C10 | 1.503 |
| C10-C8 | 1.499 |

| angle | value (degrees) |
| --- | --- |
| Br1-C2-C3 | 122.6 |
| C2-C3-C4 | 122.5 |
| C3-C4-C5 | 123.2 |
| C4-C5-C6 | 123.7 |
| C5-C6-C7 | 123.3 |
| C6-C7-C8 | 125.7 |
| C7-C8-C9 | 119.6 |
| C7-C8-C10 | 121.8 |
| C9-C8-C10 | 59.9 |
| C8-C9-C10 | 59.6 |
| C9-C10-C8 | 60.5 |

Br/C=C/C=C\C=C\C1CC1

| bond | length (Å) |
| --- | --- |
| Br1-C2 | 1.878 |
| C2=C3 | 1.337 |
| C3-C4 | 1.449 |
| C4=C5 | 1.350 |
| C5-C6 | 1.449 |
| C6=C7 | 1.342 |
| C7-C8 | 1.477 |
| C8-C9 | 1.499 |
| C9-C10 | 1.503 |
| C10-C8 | 1.512 |

| angle | value (degrees) |
| --- | --- |
| Br1-C2-C3 | 122.6 |
| C2-C3-C4 | 121.7 |
| C3-C4-C5 | 125.5 |
| C4-C5-C6 | 126.4 |
| C5-C6-C7 | 122.4 |
| C6-C7-C8 | 125.8 |
| C7-C8-C9 | 121.9 |
| C7-C8-C10 | 119.3 |
| C9-C8-C10 | 59.9 |
| C8-C9-C10 | 60.5 |
| C9-C10-C8 | 59.6 |

Br/C=C/C=C/C=C/Oc1ccccc1

| bond | length (Å) |
| --- | --- |
| Br1-C2 | 1.879 |
| C2=C3 | 1.337 |
| C3-C4 | 1.446 |
| C4=C5 | 1.348 |
| C5-C6 | 1.443 |
| C6=C7 | 1.338 |
| C7-O8 | 1.362 |
| O8-C9 | 1.375 |
| C9:C10 | 1.390 |
| C10:C11 | 1.393 |
| C11:C12 | 1.388 |
| C12:C13 | 1.393 |
| C13:C14 | 1.387 |
| C14:C9 | 1.391 |

| angle | value (degrees) |
| --- | --- |
| Br1-C2-C3 | 122.5 |
| C2-C3-C4 | 122.7 |
| C3-C4-C5 | 122.8 |
| C4-C5-C6 | 124.1 |
| C5-C6-C7 | 121.8 |
| C6-C7-O8 | 121.1 |
| C7-O8-C9 | 117.3 |
| O8-C9-C10 | 122.6 |
| O8-C9-C14 | 116.4 |
| C10-C9-C14 | 120.9 |
| C9-C10-C11 | 119.1 |
| C10-C11-C12 | 120.6 |
| C11-C12-C13 | 119.6 |
| C12-C13-C14 | 120.5 |

Br/C=C/C=C\C=C/Oc1ccccc1

| bond | length (Å) |
| --- | --- |
| Br1-C2 | 1.878 |
| C2=C3 | 1.337 |
| C3-C4 | 1.448 |
| C4=C5 | 1.351 |
| C5-C6 | 1.446 |
| C6=C7 | 1.340 |
| C7-O8 | 1.363 |
| O8-C9 | 1.375 |
| C9:C10 | 1.389 |
| C10:C11 | 1.392 |
| C11:C12 | 1.389 |
| C12:C13 | 1.393 |
| C13:C14 | 1.387 |
| C14:C9 | 1.390 |

| angle | value (degrees) |
| --- | --- |
| Br1-C2-C3 | 122.6 |
| C2-C3-C4 | 121.6 |
| C3-C4-C5 | 125.7 |
| C4-C5-C6 | 126.0 |
| C5-C6-C7 | 123.5 |
| C6-C7-O8 | 121.3 |
| C7-O8-C9 | 117.4 |
| O8-C9-C10 | 122.5 |
| O8-C9-C14 | 116.5 |
| C10-C9-C14 | 121.0 |
| C9-C10-C11 | 119.0 |
| C10-C11-C12 | 120.6 |
| C11-C12-C13 | 119.6 |
| C12-C13-C14 | 120.4 |

Br/C=C/C=C\C=C\Oc1ccccc1

| bond | length (Å) |
| --- | --- |
| Br1-C2 | 1.878 |
| C2=C3 | 1.337 |
| C3-C4 | 1.448 |
| C4=C5 | 1.350 |
| C5-C6 | 1.445 |
| C6=C7 | 1.339 |
| C7-O8 | 1.361 |
| O8-C9 | 1.375 |
| C9:C10 | 1.390 |
| C10:C11 | 1.387 |
| C11:C12 | 1.393 |
| C12:C13 | 1.388 |
| C13:C14 | 1.393 |
| C14:C9 | 1.390 |

| angle | value (degrees) |
| --- | --- |
| Br1-C2-C3 | 122.7 |
| C2-C3-C4 | 121.6 |
| C3-C4-C5 | 125.5 |
| C4-C5-C6 | 126.4 |
| C5-C6-C7 | 121.1 |
| C6-C7-O8 | 121.1 |
| C7-O8-C9 | 117.3 |
| O8-C9-C10 | 116.4 |
| O8-C9-C14 | 122.6 |
| C10-C9-C14 | 120.9 |
| C9-C10-C11 | 119.4 |
| C10-C11-C12 | 120.5 |
| C11-C12-C13 | 119.5 |
| C12-C13-C14 | 120.6 |